**Reaction energies, calculated (gas phase, 298.15 K, machine-learned potential, ±0.04 eV)**

reaction	ΔH (eV)	ΔG (eV)	log10 K
O=C(Cc1nc(F)c(CCO)cc1OC(F)(F)F)C1CCOCN1 + hydrogen cyanide, C#N -> N#CC(O)(Cc1nc(F)c(CCO)cc1OC(F)(F)F)C1CCOCN1	-0.440	0.054	-0.9
O=C(Cc1nc[nH]n1)C1CCCCC1 + hydroxylamine, NO -> ON=C(Cc1nc[nH]n1)C1CCCCC1 + water, O	-0.401	-0.330	5.6
O=C(Cc1nccs1)NC1CCC2COCCC2C1 + nitric acid, O[N+](=O)[O-] -> O=C(Cc1nc([N+](=O)[O-])cs1)NC1CCC2COCCC2C1 + water, O	-1.095	-1.019	17.2
O=C(Cc1ncno1)C1CCNCCCO1 + methylamine, CN -> CN=C(Cc1ncno1)C1CCNCCCO1 + water, O	0.027	0.082	-1.4
O=C(Cc1ncsn1)C1CCCNC1 + hydrogen cyanide, C#N -> N#CC(O)(Cc1ncsn1)C1CCCNC1	-0.569	-0.057	1.0
O=C(Cc1nn[nH]n1)c1cnnnc1 + chlorine, ClCl -> O=C(Cc1nn[nH]n1)c1cnnnc1Cl + hydrogen chloride, Cl	-1.175	-1.135	19.2